Reaction enthalpies from bond strengths, computed (gas phase, 298.15 K, bond dissociation enthalpies in kcal/mol, machine-learned potential, ±0.5 kcal/mol):

CC(=O)OC(C)CC(C)C + [H][H] -> C + CCCC(C)OC(C)=O
Broken: C-C in CC(=O)OC(C)CC(C)C 88.5, H-H in [H][H] 104.1
Formed: C-H in C 104.7, C-H in CCCC(C)OC(C)=O 99.0
ΔH = 192.6 - 203.7 = -11.1 kcal/mol

CC(=O)OC(C)CC(F)F + BrBr -> CC(=O)OBr + CC(Br)CC(F)F
Broken: O-C in CC(=O)OC(C)CC(F)F 90.1, Br-Br in BrBr 46.0
Formed: O-Br in CC(=O)OBr 42.5, C-Br in CC(Br)CC(F)F 71.0
ΔH = 136.1 - 113.5 = 22.6 kcal/mol

CC(=O)OC(C)CC1CC1 + Br -> BrC1CC1 + CC(=O)OC(C)C
Broken: C-C in CC(=O)OC(C)CC1CC1 99.8, Br-H in Br 87.2
Formed: C-Br in BrC1CC1 77.5, C-H in CC(=O)OC(C)C 102.9
ΔH = 187.0 - 180.4 = 6.6 kcal/mol

CC(=O)OC(C)CCC(=O)O + N -> NO + CC(=O)OC(C)CCC=O
Broken: O-C in CC(=O)OC(C)CCC(=O)O 110.0, N-H in N 107.2
Formed: O-N in NO 63.6, C-H in CC(=O)OC(C)CCC=O 89.9
ΔH = 217.2 - 153.5 = 63.7 kcal/mol

CC(=O)OC(C)CCCO + BrBr -> CBr + CC(=O)OC(Br)CCCO
Broken: C-C in CC(=O)OC(C)CCCO 89.1, Br-Br in BrBr 46.0
Formed: C-Br in CBr 70.2, C-Br in CC(=O)OC(Br)CCCO 69.0
ΔH = 135.1 - 139.2 = -4.1 kcal/mol

CC(=O)OC(C)CCCl + Br -> ClCBr + CC(=O)OC(C)C
Broken: C-C in CC(=O)OC(C)CCCl 90.0, Br-H in Br 87.2
Formed: C-Br in ClCBr 64.6, C-H in CC(=O)OC(C)C 102.9
ΔH = 177.2 - 167.5 = 9.7 kcal/mol

CC(=O)OC(C)CS(C)(=O)=O + ClCl -> CC(CS(C)(=O)=O)OC(=O)CCl + Cl
Broken: C-H in CC(=O)OC(C)CS(C)(=O)=O 99.5, Cl-Cl in ClCl 57.8
Formed: C-Cl in CC(CS(C)(=O)=O)OC(=O)CCl 77.1, H-Cl in Cl 103.0
ΔH = 157.3 - 180.1 = -22.8 kcal/mol

CC(=O)OC(C)C[SiH3] + O -> CC(=O)O + CC(O)C[SiH3]
Broken: C-O in CC(=O)OC(C)C[SiH3] 101.0, O-H in O 118.6
Formed: C-O in CC(=O)O 109.3, O-H in CC(O)C[SiH3] 106.3
ΔH = 219.6 - 215.6 = 4.0 kcal/mol